Bond dissociation enthalpy by substituent (calculated, gas phase, 298.15 K, from a machine-learned potential, ±0.5 kcal/mol)

{"substituent": "cyano", "molecule": "N#CCC(O)CN", "product": "[CH2]C#N + NC[CH]O", "bond_dissociation_enthalpy_kcal_per_mol": 80.0}
{"substituent": "tert-butyl", "molecule": "CC(C)(C)CC(O)CN", "product": "[CH2]C(C)(C)C + NC[CH]O", "bond_dissociation_enthalpy_kcal_per_mol": 84.6}
{"substituent": "chloro", "molecule": "NCC(O)CCl", "product": "NC[CH]O + [CH2]Cl", "bond_dissociation_enthalpy_kcal_per_mol": 84.7}
{"substituent": "ethyl", "molecule": "CCCC(O)CN", "product": "[CH2]CC + NC[CH]O", "bond_dissociation_enthalpy_kcal_per_mol": 85.6}
{"substituent": "bromo", "molecule": "NCC(O)CBr", "product": "NC[CH]O + [CH2]Br", "bond_dissociation_enthalpy_kcal_per_mol": 86.0}
{"substituent": "H", "molecule": "CC(O)CN", "product": "[CH3] + NC[CH]O", "bond_dissociation_enthalpy_kcal_per_mol": 86.3}
{"substituent": "fluoro", "molecule": "NCC(O)CF", "product": "NC[CH]O + [CH2]F", "bond_dissociation_enthalpy_kcal_per_mol": 87.3}
{"substituent": "methylsulfonyl", "molecule": "CS(=O)(=O)CC(O)CN", "product": "[CH2]S(C)(=O)=O + NC[CH]O", "bond_dissociation_enthalpy_kcal_per_mol": 90.2}

{"substituent": "tert-butyl", "molecule": "CC(C)(C)c1cccc(Cc2ccccc2)c1", "product": "CC(C)(C)c1[c]ccc(Cc2ccccc2)c1 + [H]", "bond_dissociation_enthalpy_kcal_per_mol": 111.6}
{"substituent": "isopropenyl", "molecule": "C=C(C)c1cccc(Cc2ccccc2)c1", "product": "C=C(C)c1[c]ccc(Cc2ccccc2)c1 + [H]", "bond_dissociation_enthalpy_kcal_per_mol": 111.9}
{"substituent": "aminomethyl", "molecule": "NCc1cccc(Cc2ccccc2)c1", "product": "NCc1[c]ccc(Cc2ccccc2)c1 + [H]", "bond_dissociation_enthalpy_kcal_per_mol": 112.7}
{"substituent": "methyl", "molecule": "Cc1cccc(Cc2ccccc2)c1", "product": "Cc1[c]ccc(Cc2ccccc2)c1 + [H]", "bond_dissociation_enthalpy_kcal_per_mol": 112.8}
{"substituent": "methylthio", "molecule": "CSc1cccc(Cc2ccccc2)c1", "product": "CSc1[c]ccc(Cc2ccccc2)c1 + [H]", "bond_dissociation_enthalpy_kcal_per_mol": 112.8}
{"substituent": "cyanomethyl", "molecule": "N#CCc1cccc(Cc2ccccc2)c1", "product": "N#CCc1[c]ccc(Cc2ccccc2)c1 + [H]", "bond_dissociation_enthalpy_kcal_per_mol": 113.1}
{"substituent": "acetamido", "molecule": "CC(=O)Nc1cccc(Cc2ccccc2)c1", "product": "CC(=O)Nc1[c]ccc(Cc2ccccc2)c1 + [H]", "bond_dissociation_enthalpy_kcal_per_mol": 113.3}
{"substituent": "methylsulfonyloxy", "molecule": "CS(=O)(=O)Oc1cccc(Cc2ccccc2)c1", "product": "CS(=O)(=O)Oc1[c]ccc(Cc2ccccc2)c1 + [H]", "bond_dissociation_enthalpy_kcal_per_mol": 115.2}

{"substituent": "acetyl", "molecule": "CC(=O)CCCCC(F)(F)F", "product": "CC(=O)CC[CH]CC(F)(F)F + [H]", "bond_dissociation_enthalpy_kcal_per_mol": 98.8}
{"substituent": "mercapto", "molecule": "FC(F)(F)CCCCS", "product": "FC(F)(F)C[CH]CCS + [H]", "bond_dissociation_enthalpy_kcal_per_mol": 99.4}
{"substituent": "aminomethyl", "molecule": "NCCCCCC(F)(F)F", "product": "NCCC[CH]CC(F)(F)F + [H]", "bond_dissociation_enthalpy_kcal_per_mol": 99.5}
{"substituent": "chloro", "molecule": "FC(F)(F)CCCCCl", "product": "FC(F)(F)C[CH]CCCl + [H]", "bond_dissociation_enthalpy_kcal_per_mol": 99.7}
{"substituent": "ethyl", "molecule": "CCCCCCC(F)(F)F", "product": "CCCC[CH]CC(F)(F)F + [H]", "bond_dissociation_enthalpy_kcal_per_mol": 99.9}
{"substituent": "ethynyl", "molecule": "C#CCCCCC(F)(F)F", "product": "C#CCC[CH]CC(F)(F)F + [H]", "bond_dissociation_enthalpy_kcal_per_mol": 99.9}
{"substituent": "hydroxymethyl", "molecule": "OCCCCCC(F)(F)F", "product": "OCCC[CH]CC(F)(F)F + [H]", "bond_dissociation_enthalpy_kcal_per_mol": 99.9}
{"substituent": "trifluoromethyl", "molecule": "FC(F)(F)CCCCC(F)(F)F", "product": "FC(F)(F)C[CH]CCC(F)(F)F + [H]", "bond_dissociation_enthalpy_kcal_per_mol": 100.0}